## Geometry (calculated, gas phase, Å, at the energy minimum)

27
C9H14N4
C 0.570 -0.935 0.701
H 0.217 3.128 0.149
H 0.636 -1.053 -3.784
C 0.306 -1.602 -2.904
H -1.383 -0.290 -2.721
C 0.036 1.877 3.659
H -0.024 4.683 2.078
C 0.168 2.762 1.165
H 0.583 0.785 -0.464
C 0.033 3.614 2.232
C 0.234 1.383 1.452
H 0.547 -2.756 -0.401
C -1.149 -1.337 -2.535
H -1.730 -0.857 -0.484
N -0.038 3.191 3.509
H 1.977 -1.435 -1.701
H -1.841 -1.945 -3.113
N 0.172 0.943 2.714
C -1.201 -1.638 -1.025
H -0.074 -1.271 1.510
C 0.271 -1.709 -0.572
H 0.459 -2.674 -3.087
N 1.009 -1.141 -1.709
N 0.337 0.470 0.460
H 1.604 -1.115 1.017
H -1.703 -2.583 -0.821
H -0.016 1.506 4.675
SMILES: c1cc(NC[C@H]2CCCN2)ncn1

32
C13H16N2S
H 0.779 0.238 3.750
C 1.511 -2.214 2.727
H -4.648 0.745 -4.856
H -1.166 -0.768 -0.504
C -1.228 2.497 -2.627
C -3.916 0.632 -4.068
H 3.282 -1.556 0.736
H 2.478 -0.095 4.102
C 1.834 -0.824 2.177
C 3.230 -0.842 1.559
H 0.521 -2.234 3.185
S 1.000 1.120 0.377
H 2.240 -2.498 3.486
N -3.081 1.626 -3.885
H 3.965 -1.136 2.309
H -0.220 -0.556 1.564
C -2.166 1.468 -2.891
C -3.091 -0.685 -2.420
H -1.267 3.395 -3.226
N -3.977 -0.538 -3.377
H 1.538 -2.964 1.935
H 2.045 1.192 2.975
H 0.830 -1.259 0.318
H 3.511 0.137 1.175
C -1.163 0.145 -1.082
C -0.305 2.337 -1.634
C -2.125 0.297 -2.109
C 0.774 -0.514 1.114
C -0.256 1.150 -0.845
H -3.122 -1.611 -1.854
H 0.413 3.121 -1.431
C 1.779 0.192 3.316
SMILES: CC(C)(C)CSc1ccc2ncncc2c1

26
C9H14O3
H 2.874 0.071 -0.425
C -0.438 1.861 -2.814
C 1.909 -1.804 0.054
C 2.297 -0.363 0.392
H -1.847 0.911 2.162
H 0.514 1.352 -2.799
H -2.126 -0.488 -0.607
C -1.209 1.920 -1.732
C -1.969 0.369 0.041
H -2.163 2.431 -1.759
H 2.894 -0.326 1.301
H -2.825 -0.614 1.816
O 0.346 0.587 -0.505
H 1.367 -1.815 -0.891
C 1.067 -2.447 1.147
H -0.748 2.329 -3.736
C -2.367 0.293 1.443
H -0.779 2.096 0.352
O -3.161 1.009 0.485
H 1.596 -2.442 2.100
O 0.787 1.024 1.663
C 1.086 0.497 0.623
H 0.128 -1.911 1.289
C -0.884 1.316 -0.404
H 0.826 -3.479 0.899
H 2.824 -2.377 -0.095
SMILES: C=C[C@H](OC(=O)CCC)[C@H]1CO1